Reaction thermochemistry (calculated, gas phase, 298.15 K, from a machine-learned potential, ±0.6 kcal/mol):

reaction                                                                                          type                                                                  heat of reaction (kcal/mol)
O=COC(Cl)CC1CO1 + Cl (hydrogen chloride) -> O=COCCC1CO1 + ClCl (chlorine)                         reverse of the chlorination of a saturated carbon                     29.8
O=C(O)OCCC1CO1 + O (water) -> O=COCCC1CO1 + OO (hydrogen peroxide)                                reverse of the oxidation of the C(=O)-H group with hydrogen peroxide  81.4
CCC1CO1 (ethyloxirane) + COC=O (methyl formate) -> O=COCCC1CO1 + C (methane)                      reverse of the exchange of groups with methane                        -4.9
O=COCCC(O)CO -> O=COCCC1CO1 + O (water)                                                           reverse of the opening of the epoxide with water                      22.6
O=[N+]([O-])c1ccsc1F + O (water) -> Fc1cccs1 (2-fluorothiophene) + O[N+](=O)[O-] (nitric acid)    reverse of the nitration of the aromatic ring with nitric acid        24.2
O=[N+]([O-])c1csc(F)c1 + O (water) -> Fc1cccs1 (2-fluorothiophene) + O[N+](=O)[O-] (nitric acid)  reverse of the nitration of the aromatic ring with nitric acid        28.0
Fc1cc(Cl)cs1 + Cl (hydrogen chloride) -> Fc1cccs1 (2-fluorothiophene) + ClCl (chlorine)           reverse of the chlorination of the aromatic ring                      27.2
Fc1ccc(Cl)s1 + Cl (hydrogen chloride) -> Fc1cccs1 (2-fluorothiophene) + ClCl (chlorine)           reverse of the chlorination of the aromatic ring                      24.7
Oc1nc(OCCl)co1 + Cl (hydrogen chloride) -> COc1coc(O)n1 + ClCl (chlorine)                         reverse of the chlorination of a saturated carbon                     30.0
COc1nc(O)oc1[N+](=O)[O-] + O (water) -> COc1coc(O)n1 + O[N+](=O)[O-] (nitric acid)                reverse of the nitration of the aromatic ring with nitric acid        24.0
COc1nc(O)oc1Cl + Cl (hydrogen chloride) -> COc1coc(O)n1 + ClCl (chlorine)                         reverse of the chlorination of the aromatic ring                      23.7
CCCC(CCl)=NC + O (water) -> CCCC(=O)CCl + CN (methylamine)                                        reverse of the imine formation with methylamine                       1.4
O=C(CCl)CCCCl + Cl (hydrogen chloride) -> CCCC(=O)CCl + ClCl (chlorine)                           reverse of the chlorination of a saturated carbon                     29.5
CCCC(O)(O)CCl -> CCCC(=O)CCl + O (water)                                                          reverse of the hydration of the carbonyl group                        7.5
CCCC(=O)CO + Cl (hydrogen chloride) -> CCCC(=O)CCl + O (water)                                    reverse of the exchange of chlorine for hydroxyl                      -1.5
O=NCC([SiH3])Cl + Cl (hydrogen chloride) -> O=NCC[SiH3] + ClCl (chlorine)                         reverse of the chlorination of a saturated carbon                     25.7
CCN=O + C[SiH3] -> O=NCC[SiH3] + C (methane)                                                      reverse of the exchange of groups with methane                        0.0
O=NC(Cl)C[SiH3] + Cl (hydrogen chloride) -> O=NCC[SiH3] + ClCl (chlorine)                         reverse of the chlorination of a saturated carbon                     28.0
CC[SiH3] + CN=O -> O=NCC[SiH3] + C (methane)                                                      reverse of the exchange of groups with methane                        -4.7
CN(CCN)C(Br)C(N)Br -> CN(C=CN)CCN + BrBr (bromine)                                                reverse of the addition of bromine to the C=C bond                    29.2
CN(CCN)CC(N)Br -> CN(C=CN)CCN + Br (hydrogen bromide)                                             reverse of the addition of hydrogen bromide to the C=C bond           12.9
CN(C=CN)C(Cl)CN + Cl (hydrogen chloride) -> CN(C=CN)CCN + ClCl (chlorine)                         reverse of the chlorination of a saturated carbon                     32.3
CN(C=CN)CC(N)Cl + Cl (hydrogen chloride) -> CN(C=CN)CCN + ClCl (chlorine)                         reverse of the chlorination of a saturated carbon                     32.2
CC1CCCCC1(C)Cl + Cl (hydrogen chloride) -> CC1CCCCC1C + ClCl (chlorine)                           reverse of the chlorination of a saturated carbon                     33.8
CC1CCCC(Cl)C1C + Cl (hydrogen chloride) -> CC1CCCCC1C + ClCl (chlorine)                           reverse of the chlorination of a saturated carbon                     31.9
OB(O)C1CNCOC1Cl + Cl (hydrogen chloride) -> OB(O)C1CNCOC1 + ClCl (chlorine)                       reverse of the chlorination of a saturated carbon                     29.7
OB(O)C1CNC(Cl)OC1 + Cl (hydrogen chloride) -> OB(O)C1CNCOC1 + ClCl (chlorine)                     reverse of the chlorination of a saturated carbon                     34.2
COC1CCC1Br -> COC1C=CC1 + Br (hydrogen bromide)                                                   reverse of the addition of hydrogen bromide to the C=C bond           24.1
COC1C=CC1Cl + Cl (hydrogen chloride) -> COC1C=CC1 + ClCl (chlorine)                               reverse of the chlorination of a saturated carbon                     31.7
COC1CC(Cl)C1 -> COC1C=CC1 + Cl (hydrogen chloride)                                                reverse of the addition of hydrogen chloride to the C=C bond          21.2
COC1CC(O)C1 -> COC1C=CC1 + O (water)                                                              reverse of the addition of water to the C=C bond                      16.3
CCOOC + O=C=O (carbon dioxide) -> COOCCC(=O)O                                                     reverse of the loss of carbon dioxide                                 6.8
CNC(=O)CCOOC + O (water) -> COOCCC(=O)O + CN (methylamine)                                        reverse of the condensation of the acid with methylamine              6.7
COOCCC(=O)OC + O (water) -> COOCCC(=O)O + CO (methanol)                                           reverse of the esterification with methanol                           5.2
COOCC(Cl)C(=O)O + Cl (hydrogen chloride) -> COOCCC(=O)O + ClCl (chlorine)                         reverse of the chlorination of a saturated carbon                     25.1
CN(CC=O)C1CC=CCC1 -> C=CN(C)CC=O + C=CC=C (1,3-butadiene)                                         reverse of the Diels-Alder reaction with 1,3-butadiene                33.9
CN(CC=O)C(Br)CBr -> C=CN(C)CC=O + BrBr (bromine)                                                  reverse of the addition of bromine to the C=C bond                    28.4
C=CN(C)CC=NC + O (water) -> C=CN(C)CC=O + CN (methylamine)                                        reverse of the imine formation with methylamine                       5.6
CN(CC=O)CCBr -> C=CN(C)CC=O + Br (hydrogen bromide)                                               reverse of the addition of hydrogen bromide to the C=C bond           10.6
CC(C)COCCO -> C=COCC(C)C + O (water)                                                              reverse of the addition of water to the C=C bond                      5.7
CC(C)COC(C)Cl -> C=COCC(C)C + Cl (hydrogen chloride)                                              reverse of the addition of hydrogen chloride to the C=C bond          17.4
CC(C)COC(Br)CBr -> C=COCC(C)C + BrBr (bromine)                                                    reverse of the addition of bromine to the C=C bond                    28.3
C=COCC(C)CCl + Cl (hydrogen chloride) -> C=COCC(C)C + ClCl (chlorine)                             reverse of the chlorination of a saturated carbon                     28.9